Proton affinities (calculated, gas phase, 298.15 K, ±2 kJ/mol):

**C=CC(OC(=O)Cc1cccs1)S(C)(=O)=O**

ion formed: atom | proton affinity (kJ/mol)
- C=CC(OC(=[OH+])Cc1cccs1)S(C)(=O)=O: O | 842.2
- C=CC(OC(=O)Cc1cccs1)S(C)(=O)=[OH+]: O | 836.9
- C=CC([OH+]C(=O)Cc1cccs1)S(C)(=O)=O: O | 774.3

**O=[N+]([O-])c1ccc(CO)nc1**

- O=[N+]([O-])c1ccc(CO)[nH+]c1: N | 900.8